Conformers of CSC=C=CS(C)(=O)=O, calculated (gas phase, atoms numbered as in the SMILES, hydrogens last, ±0.1 kcal/mol):

{"conformer": "1", "shape": "C1-S2-C3-C4 8°; C4-C5-S6-C7 -97°", "relative_energy_kcal_per_mol": 0.00}
{"conformer": "2", "shape": "C1-S2-C3-C4 141°; C4-C5-S6-C7 104°", "relative_energy_kcal_per_mol": 3.16}
{"conformer": "3", "shape": "C1-S2-C3-C4 -137°; C4-C5-S6-C7 -105°", "relative_energy_kcal_per_mol": 3.16}
{"conformer": "4", "shape": "C1-S2-C3-C4 -174°; C4-C5-S6-C7 53°", "relative_energy_kcal_per_mol": 4.10}